Calculated conformers (isolated molecules, atoms numbered as in the SMILES, hydrogens last, machine-learned potential, ±0.4 kJ/mol)

NCc1c[nH]c(Cl)n1:

conformer	shape	energy above the lowest (kJ/mol)
1	H9-N1-C2-C3 58°; N1-C2-C3-C4 -120°	0.0
2	H9-N1-C2-C3 171°; N1-C2-C3-C4 117°	3.1

O=C(Oc1nnno1)N1CN[C@@]23CCCCC[C@@H]2[C@H](C(F)F)N[C@@H]13:

conformer	shape	energy above the lowest (kJ/mol)
1	O1-C2-O3-C4 -2°; C2-O3-C4-N5 -103°; O1-C2-N9-C10 -175°; C18-C19-C20-F21 -180°	0.0
2	O1-C2-O3-C4 -93°; C2-O3-C4-N5 6°; O1-C2-N9-C10 2°; C18-C19-C20-F21 165°	11.2
3	O1-C2-O3-C4 -7°; C2-O3-C4-N5 123°; O1-C2-N9-C10 -8°; C18-C19-C20-F21 54°	12.1
4	O1-C2-O3-C4 5°; C2-O3-C4-N5 -113°; O1-C2-N9-C10 173°; C18-C19-C20-F21 61°	13.2
5	O1-C2-O3-C4 -22°; C2-O3-C4-N5 -46°; O1-C2-N9-C10 -6°; C18-C19-C20-F21 164°	15.5

O=C(Oc1nnno1)N1CN[C@@]23CCCCC[C@H]2[C@@H](C(F)F)N[C@@H]13:

conformer	shape	energy above the lowest (kJ/mol)
1	O1-C2-O3-C4 1°; C2-O3-C4-N5 -109°; O1-C2-N9-C10 169°; C18-C19-C20-F21 -81°	0.0
2	O1-C2-O3-C4 -1°; C2-O3-C4-N5 112°; O1-C2-N9-C10 172°; C18-C19-C20-F21 163°	1.0
3	O1-C2-O3-C4 0°; C2-O3-C4-N5 106°; O1-C2-N9-C10 -10°; C18-C19-C20-F21 -80°	1.8
4	O1-C2-O3-C4 6°; C2-O3-C4-N5 -116°; O1-C2-N9-C10 -10°; C18-C19-C20-F21 -80°	2.4
5	O1-C2-O3-C4 3°; C2-O3-C4-N5 -115°; O1-C2-N9-C10 174°; C18-C19-C20-F21 -73°	6.6

C#C[C@@H](Nc1ccc(N)cc1)C(=O)O:

conformer	shape	energy above the lowest (kJ/mol)
1	C2-C3-N4-C5 -152°; C3-N4-C5-C6 153°; C7-C8-N9-H20 29°; C2-C3-C12-O13 81°; C3-C12-O14-H24 -5°	0.0
2	C2-C3-N4-C5 -151°; C3-N4-C5-C6 -31°; C7-C8-N9-H20 155°; C2-C3-C12-O13 81°; C3-C12-O14-H24 -5°	0.3
3	C2-C3-N4-C5 -89°; C3-N4-C5-C6 27°; C7-C8-N9-H20 27°; C2-C3-C12-O13 -130°; C3-C12-O14-H24 178°; hydrogen bond N4-H···O13 2.15 Å	3.2
4	C2-C3-N4-C5 47°; C3-N4-C5-C6 30°; C7-C8-N9-H20 -155°; C2-C3-C12-O13 28°; C3-C12-O14-H24 8°	6.3

Nc1ccc(COC(=S)CC2CC2)cc1:

conformer	shape	energy above the lowest (kJ/mol)
1	H16-N1-C2-C3 -26°; C4-C5-C6-O7 90°; C5-C6-O7-C8 -178°; C6-O7-C8-S9 -1°; O7-C8-C10-C11 -67°	0.0
2	H16-N1-C2-C3 -157°; C4-C5-C6-O7 63°; C5-C6-O7-C8 83°; C6-O7-C8-S9 6°; O7-C8-C10-C11 89°	0.1
3	H16-N1-C2-C3 -26°; C4-C5-C6-O7 90°; C5-C6-O7-C8 178°; C6-O7-C8-S9 2°; O7-C8-C10-C11 90°	0.1
4	H16-N1-C2-C3 157°; C4-C5-C6-O7 68°; C5-C6-O7-C8 85°; C6-O7-C8-S9 8°; O7-C8-C10-C11 90°	0.2
5	H16-N1-C2-C3 -157°; C4-C5-C6-O7 92°; C5-C6-O7-C8 174°; C6-O7-C8-S9 2°; O7-C8-C10-C11 64°	0.2

Cn1ncc(OCCOC(=O)[C@@H]2SCCC[C@@H]3CCS[C@@H]3S2)n1:

conformer	shape	energy above the lowest (kJ/mol)
1	C4-C5-O6-C7 0°; C5-O6-C7-C8 -171°; O6-C7-C8-O9 70°; C7-C8-O9-C10 80°; C8-O9-C10-O11 4°	0.0
2	C4-C5-O6-C7 177°; C5-O6-C7-C8 81°; O6-C7-C8-O9 167°; C7-C8-O9-C10 86°; C8-O9-C10-O11 1°	0.6
3	C4-C5-O6-C7 176°; C5-O6-C7-C8 80°; O6-C7-C8-O9 -180°; C7-C8-O9-C10 -83°; C8-O9-C10-O11 -2°	2.1
4	C4-C5-O6-C7 174°; C5-O6-C7-C8 -73°; O6-C7-C8-O9 -58°; C7-C8-O9-C10 177°; C8-O9-C10-O11 8°	4.0
5	C4-C5-O6-C7 179°; C5-O6-C7-C8 -176°; O6-C7-C8-O9 69°; C7-C8-O9-C10 178°; C8-O9-C10-O11 3°	6.5